Proton affinities, computed (gas phase, 298.15 K, machine-learned potential, ±3 kJ/mol):

CC(=O)Nc1cccc2cc(C#N)[nH]c12:

| ion formed | atom | proton affinity (kJ/mol) |
| --- | --- | --- |
| CC(=[OH+])Nc1cccc2cc(C#N)[nH]c12 | O | 862.3 |
| CC(=O)Nc1cccc2cc(C#[NH+])[nH]c12 | N | 842.3 |

CC(=O)Nc1cccc2cc(C(=O)O)[nH]c12:

| ion formed | atom | proton affinity (kJ/mol) |
| --- | --- | --- |
| CC(=[OH+])Nc1cccc2cc(C(=O)O)[nH]c12 | O | 888.7 |
| CC(=O)Nc1cccc2cc(C(O)=[OH+])[nH]c12 | O | 868.0 |